## Enthalpies of homolysis of CC1C2C=CC12, computed (gas phase, 298.15 K, ±1.8 kJ/mol)

| bond | radicals formed | enthalpy of homolysis (kJ/mol) |
| --- | --- | --- |
| C-C | [CH3] + [CH]1C2C=CC12 | 406.1 |
| C-H | [CH2]C1C2C=CC12 + [H] | 411.8 |
| C-H | C[C]1C2C=CC12 + [H] | 437.0 |
| C-H | CC1[C]2C=CC21 + [H] | 468.7 |
| C-H | CC1C2[C]=CC12 + [H] | 458.4 |